Computed conformers (isolated molecules, atoms numbered as in the SMILES, hydrogens last, ±0.1 kcal/mol)

CC(C)[C@@]1(OC(F)(F)F)C[C@@H]2CCO[C@H]2[C@H]2NCS[C@@H]2N1

conformer,shape,relative energy (kcal/mol)
1,C1-C2-C4-O5 -60°; C2-C4-O5-C6 -56°; C4-O5-C6-F7 -157°,0.00
2,C1-C2-C4-O5 -168°; C2-C4-O5-C6 -154°; C4-O5-C6-F7 78°,2.21
3,C1-C2-C4-O5 75°; C2-C4-O5-C6 -157°; C4-O5-C6-F7 -46°,3.43
4,C1-C2-C4-O5 176°; C2-C4-O5-C6 -55°; C4-O5-C6-F7 -39°,3.47
5,C1-C2-C4-O5 -169°; C2-C4-O5-C6 -82°; C4-O5-C6-F7 160°,4.39

CC(C)[C@@]1(OC(F)(F)F)C[C@@H]2CCO[C@H]2[C@H]2NCS[C@H]2N1

conformer,shape,relative energy (kcal/mol)
1,C1-C2-C4-O5 62°; C2-C4-O5-C6 53°; C4-O5-C6-F7 159°,0.00
2,C1-C2-C4-O5 70°; C2-C4-O5-C6 -154°; C4-O5-C6-F7 65°,0.92
3,C1-C2-C4-O5 179°; C2-C4-O5-C6 122°; C4-O5-C6-F7 67°,1.35
4,C1-C2-C4-O5 -50°; C2-C4-O5-C6 -155°; C4-O5-C6-F7 -176°,1.62
5,C1-C2-C4-O5 -53°; C2-C4-O5-C6 -60°; C4-O5-C6-F7 74°,1.63

CC(C)[C@@]1(O[C@@]2(N)CCCN2)NNC[C@@H]1S(C)(=O)=O

conformer,shape,relative energy (kcal/mol)
1,C1-C2-C4-O5 -68°; C2-C4-O5-C6 127°; C4-O5-C6-N7 64°; O5-C6-N7-H27 -179°; C14-C15-S16-C17 68°; hydrogen bond N7-H···O19 2.08 Å; hydrogen bond N13-H···N7 2.03 Å,0.00
2,C1-C2-C4-O5 -69°; C2-C4-O5-C6 137°; C4-O5-C6-N7 63°; O5-C6-N7-H27 59°; C14-C15-S16-C17 68°; hydrogen bond N7-H···O18 2.11 Å; hydrogen bond N13-H···N7 2.08 Å,1.15
3,C1-C2-C4-O5 175°; C2-C4-O5-C6 123°; C4-O5-C6-N7 66°; O5-C6-N7-H27 177°; C14-C15-S16-C17 -176°; hydrogen bond N7-H···O18 2.05 Å; hydrogen bond N13-H···N7 2.08 Å,2.12
4,C1-C2-C4-O5 178°; C2-C4-O5-C6 133°; C4-O5-C6-N7 175°; O5-C6-N7-H27 -52°; C14-C15-S16-C17 65°; hydrogen bond N11-H···O19 2.24 Å; hydrogen bond N13-H···N11 1.98 Å,2.43
5,C1-C2-C4-O5 -78°; C2-C4-O5-C6 110°; C4-O5-C6-N7 -55°; O5-C6-N7-H27 -170°; C14-C15-S16-C17 -173°,5.26